Calculated deprotonation enthalpy by substituent (gas phase, 298.15 K, machine-learned potential, ±0.5 kcal/mol)

substituent,molecule,product,deprotonation enthalpy (kcal/mol)
fluoromethyl,CC(=O)CC(N)C(=O)NCCF,CC(=O)CC(N)C(=O)[N-]CCF,350.3
methoxymethyl,COCCNC(=O)C(N)CC(C)=O,COCC[N-]C(=O)C(N)CC(C)=O,353.8
ethyl,CCCNC(=O)C(N)CC(C)=O,CCC[N-]C(=O)C(N)CC(C)=O,354.5
H,CNC(=O)C(N)CC(C)=O,C[N-]C(=O)C(N)CC(C)=O,354.4
carboxy,CC(=O)CC(N)C(=O)NCC(=O)O,CC(=O)CC(N)C(=O)[N-]CC(=O)O,336.6
aminomethyl,CC(=O)CC(N)C(=O)NCCN,CC(=O)CC(N)C(=O)[N-]CCN,349.7
carbamoyl,CC(=O)CC(N)C(=O)NCC(N)=O,CC(=O)CC(N)C(=O)[N-]CC(N)=O,342.5
chloromethyl,CC(=O)CC(N)C(=O)NCCCl,CC(=O)CC(N)C(=O)[N-]CCCl,347.6